Computed conformers (isolated molecules, atoms numbered as in the SMILES, hydrogens last, ±0.1 kcal/mol)

**ON[C@@H]1CC[C@@H](O)CN1C[C@@H]1N[C@@H](O)C[C@@H]1C(F)F**

{"conformer": "1", "shape": "H20-O1-N2-C3 -124°; O1-N2-C3-C4 -62°; C5-C6-O7-H28 85°; C8-N9-C10-C11 172°; N9-C10-C11-N12 -59°; N2 on C3 axial; O7 on C6 axial; C10 on N9 equatorial", "delta_e_kcal_per_mol": 0.00}
{"conformer": "2", "shape": "H20-O1-N2-C3 128°; O1-N2-C3-C4 -76°; C5-C6-O7-H28 82°; C8-N9-C10-C11 173°; N9-C10-C11-N12 -145°; N2 on C3 axial; O7 on C6 axial; C10 on N9 equatorial", "delta_e_kcal_per_mol": 2.14}
{"conformer": "3", "shape": "H20-O1-N2-C3 -34°; O1-N2-C3-C4 176°; C5-C6-O7-H28 -60°; C8-N9-C10-C11 -60°; N9-C10-C11-N12 -58°; N2 on C3 axial; O7 on C6 axial; C10 on N9 axial; hydrogen bond O1-H···N9 2.06 Å", "delta_e_kcal_per_mol": 2.96}
{"conformer": "4", "shape": "H20-O1-N2-C3 20°; O1-N2-C3-C4 -159°; C5-C6-O7-H28 -64°; C8-N9-C10-C11 159°; N9-C10-C11-N12 71°; N2 on C3 axial; O7 on C6 axial; C10 on N9 equatorial; hydrogen bond O1-H···N12 2.11 Å", "delta_e_kcal_per_mol": 3.42}
{"conformer": "5", "shape": "H20-O1-N2-C3 126°; O1-N2-C3-C4 -75°; C5-C6-O7-H28 -168°; C8-N9-C10-C11 -68°; N9-C10-C11-N12 -61°", "delta_e_kcal_per_mol": 3.96}

**ON[C@@H]1CC[C@@H](O)CN1C[C@H]1N[C@@H](O)C[C@@H]1C(F)F**

{"conformer": "1", "shape": "H20-O1-N2-C3 34°; O1-N2-C3-C4 73°; C5-C6-O7-H28 -174°; C8-N9-C10-C11 -64°; N9-C10-C11-N12 -171°; N2 on C3 equatorial; O7 on C6 equatorial; C10 on N9 equatorial; hydrogen bond O1-H···N9 2.09 Å", "delta_e_kcal_per_mol": 0.00}
{"conformer": "2", "shape": "H20-O1-N2-C3 103°; O1-N2-C3-C4 49°; C5-C6-O7-H28 -175°; C8-N9-C10-C11 -110°; N9-C10-C11-N12 -43°; N2 on C3 equatorial; O7 on C6 equatorial; C10 on N9 equatorial; hydrogen bond O1-H···N12 2.05 Å", "delta_e_kcal_per_mol": 0.10}
{"conformer": "3", "shape": "H20-O1-N2-C3 120°; O1-N2-C3-C4 -162°; C5-C6-O7-H28 -173°; C8-N9-C10-C11 64°; N9-C10-C11-N12 144°; N2 on C3 equatorial; O7 on C6 equatorial; C10 on N9 equatorial", "delta_e_kcal_per_mol": 2.57}
{"conformer": "4", "shape": "H20-O1-N2-C3 128°; O1-N2-C3-C4 -80°; C5-C6-O7-H28 -57°; C8-N9-C10-C11 78°; N9-C10-C11-N12 49°; N2 on C3 equatorial; O7 on C6 equatorial; C10 on N9 axial", "delta_e_kcal_per_mol": 3.21}
{"conformer": "5", "shape": "H20-O1-N2-C3 127°; O1-N2-C3-C4 -177°; C5-C6-O7-H28 58°; C8-N9-C10-C11 132°; N9-C10-C11-N12 -180°; N2 on C3 equatorial; O7 on C6 equatorial; C10 on N9 axial", "delta_e_kcal_per_mol": 3.64}

**CC(C)(C)CNC(=O)[C@@H](N)F**

{"conformer": "1", "shape": "C1-C2-C5-N6 61°; C2-C5-N6-C7 104°; C5-N6-C7-O8 -2°; N6-C7-C9-N10 -141°; C7-C9-N10-H25 -17°", "delta_e_kcal_per_mol": 0.00}
{"conformer": "2", "shape": "C1-C2-C5-N6 179°; C2-C5-N6-C7 100°; C5-N6-C7-O8 2°; N6-C7-C9-N10 -103°; C7-C9-N10-H25 -175°", "delta_e_kcal_per_mol": 0.25}
{"conformer": "3", "shape": "C1-C2-C5-N6 -179°; C2-C5-N6-C7 -103°; C5-N6-C7-O8 2°; N6-C7-C9-N10 -100°; C7-C9-N10-H25 -175°", "delta_e_kcal_per_mol": 0.26}
{"conformer": "4", "shape": "C1-C2-C5-N6 -60°; C2-C5-N6-C7 102°; C5-N6-C7-O8 -1°; N6-C7-C9-N10 30°; C7-C9-N10-H25 -173°", "delta_e_kcal_per_mol": 1.00}

**CC(=O)CCN(C)C(=O)CCC(=O)O**

{"conformer": "1", "shape": "C1-C2-C4-C5 -171°; C2-C4-C5-N6 67°; C4-C5-N6-C7 -116°; C5-N6-C8-O9 -5°; N6-C8-C10-C11 175°; hydrogen bond O14-H···O9 1.74 Å", "delta_e_kcal_per_mol": 0.00}
{"conformer": "2", "shape": "C1-C2-C4-C5 -168°; C2-C4-C5-N6 67°; C4-C5-N6-C7 -115°; C5-N6-C8-O9 -7°; N6-C8-C10-C11 -171°", "delta_e_kcal_per_mol": 0.08}
{"conformer": "3", "shape": "C1-C2-C4-C5 -169°; C2-C4-C5-N6 -175°; C4-C5-N6-C7 96°; C5-N6-C8-O9 0°; N6-C8-C10-C11 174°", "delta_e_kcal_per_mol": 2.11}
{"conformer": "4", "shape": "C1-C2-C4-C5 168°; C2-C4-C5-N6 176°; C4-C5-N6-C7 -96°; C5-N6-C8-O9 0°; N6-C8-C10-C11 -176°", "delta_e_kcal_per_mol": 2.63}
{"conformer": "5", "shape": "C1-C2-C4-C5 -170°; C2-C4-C5-N6 -177°; C4-C5-N6-C7 94°; C5-N6-C8-O9 -2°; N6-C8-C10-C11 177°", "delta_e_kcal_per_mol": 2.64}

**O=CCC(=O)/C=C(\O)CCl**

{"conformer": "1", "shape": "O1-C2-C3-C4 136°; C2-C3-C4-O5 58°; C3-C4-C6-C7 179°; C6-C7-O8-H15 -1°; C6-C7-C9-Cl10 109°; hydrogen bond O8-H···O5 1.66 Å", "delta_e_kcal_per_mol": 0.00}
{"conformer": "2", "shape": "O1-C2-C3-C4 103°; C2-C3-C4-O5 114°; C3-C4-C6-C7 179°; C6-C7-O8-H15 1°; C6-C7-C9-Cl10 -107°; hydrogen bond O8-H···O5 1.68 Å", "delta_e_kcal_per_mol": 0.20}
{"conformer": "3", "shape": "O1-C2-C3-C4 4°; C2-C3-C4-O5 116°; C3-C4-C6-C7 180°; C6-C7-O8-H15 0°; C6-C7-C9-Cl10 -109°; hydrogen bond O8-H···O5 1.68 Å", "delta_e_kcal_per_mol": 0.66}
{"conformer": "4", "shape": "O1-C2-C3-C4 87°; C2-C3-C4-O5 93°; C3-C4-C6-C7 10°; C6-C7-O8-H15 26°; C6-C7-C9-Cl10 9°; hydrogen bond O8-H···O1 1.71 Å", "delta_e_kcal_per_mol": 6.00}

17
O=CCC(=O)/C=C(\O)CCl conformer 1, 0.00 kcal/mol
O 0.8963 2.9210 2.5517
C 1.0477 2.5514 1.4159
C 1.5143 1.1554 1.0569
C 0.6964 0.6077 -0.0867
O 0.6676 1.2403 -1.1511
C -0.0429 -0.6161 0.0990
C -0.7958 -1.1188 -0.9181
O -0.8961 -0.5445 -2.1013
C -1.5757 -2.3832 -0.7911
Cl -3.3211 -2.0243 -0.7197
H 0.8564 3.2153 0.5584
H 1.4911 0.5266 1.9424
H 2.5430 1.2453 0.6993
H -0.0093 -1.1324 1.0444
H -0.3479 0.2806 -2.0544
H -1.4129 -3.0111 -1.6619
H -1.3112 -2.9134 0.1163

17
O=CCC(=O)/C=C(\O)CCl conformer 2, 0.20 kcal/mol
O 0.4084 2.1181 -2.4641
C -0.6357 1.9510 -1.8852
C -1.3091 0.6048 -1.7514
C -1.0835 0.0617 -0.3531
O -2.0359 -0.0700 0.4213
C 0.2729 -0.2624 0.0220
C 0.5415 -0.7423 1.2656
O -0.3841 -0.9399 2.1875
C 1.9214 -1.0842 1.7137
Cl 2.1157 -2.8553 1.8087
H -1.1493 2.7924 -1.3905
H -2.3821 0.7012 -1.9040
H -0.8692 -0.0713 -2.4831
H 1.0744 -0.1207 -0.6857
H -1.2457 -0.6843 1.7736
H 2.0996 -0.6894 2.7093
H 2.6608 -0.7095 1.0154

17
O=CCC(=O)/C=C(\O)CCl conformer 3, 0.66 kcal/mol
O -1.7738 -1.9459 -0.9888
C -1.9058 -2.1249 0.1951
C -1.4211 -1.1805 1.2690
C -0.8180 0.0995 0.7436
O -1.3704 1.1743 1.0012
C 0.3957 0.0239 -0.0336
C 0.9661 1.1552 -0.5238
O 0.4768 2.3675 -0.3240
C 2.2000 1.1338 -1.3592
Cl 3.5866 1.7791 -0.4384
H -2.4120 -3.0284 0.5763
H -0.6874 -1.7234 1.8725
H -2.2601 -0.9367 1.9215
H 0.8372 -0.9344 -0.2530
H -0.3335 2.2480 0.2308
H 2.4478 0.1225 -1.6595
H 2.0719 1.7703 -2.2296

17
O=CCC(=O)/C=C(\O)CCl conformer 4, 6.00 kcal/mol
O 1.5537 2.0262 0.2998
C 2.0117 1.1245 0.9738
C 1.1522 0.0584 1.5836
C 0.9720 -1.0557 0.5411
O 1.7477 -1.9917 0.5550
C -0.1382 -1.0043 -0.4070
C -0.9999 -0.0002 -0.6702
O -0.9746 1.2670 -0.2276
C -2.2009 -0.1372 -1.5634
Cl -2.5754 -1.7844 -2.0868
H 3.0973 1.0429 1.1141
H 0.1913 0.4837 1.8678
H 1.6507 -0.3903 2.4379
H -0.2988 -1.9326 -0.9338
H -0.0723 1.5763 -0.0028
H -2.0517 0.4688 -2.4535
H -3.0648 0.2485 -1.0279

**C=CCC/C(O)=C\CN**

{"conformer": "1", "shape": "C1-C2-C3-C4 -117°; C2-C3-C4-C5 71°; C3-C4-C5-O6 75°; C4-C5-O6-H17 -176°; C5-C7-C8-N9 108°", "delta_e_kcal_per_mol": 0.00}
{"conformer": "2", "shape": "C1-C2-C3-C4 113°; C2-C3-C4-C5 59°; C3-C4-C5-O6 64°; C4-C5-O6-H17 -178°; C5-C7-C8-N9 102°", "delta_e_kcal_per_mol": 0.14}
{"conformer": "3", "shape": "C1-C2-C3-C4 -116°; C2-C3-C4-C5 -174°; C3-C4-C5-O6 77°; C4-C5-O6-H17 -177°; C5-C7-C8-N9 -120°", "delta_e_kcal_per_mol": 0.66}
{"conformer": "4", "shape": "C1-C2-C3-C4 -115°; C2-C3-C4-C5 69°; C3-C4-C5-O6 73°; C4-C5-O6-H17 -177°; C5-C7-C8-N9 -123°", "delta_e_kcal_per_mol": 0.67}
{"conformer": "5", "shape": "C1-C2-C3-C4 -116°; C2-C3-C4-C5 -174°; C3-C4-C5-O6 72°; C4-C5-O6-H17 -177°; C5-C7-C8-N9 117°", "delta_e_kcal_per_mol": 0.87}